# Geometry (calculated, isolated molecules, Å, at the energy minimum)

23
C7H14O2
C 3.003 -0.638 0.648
H 2.489 0.625 1.998
H 1.278 -1.679 1.375
H 0.866 0.481 -0.730
H 1.541 -1.839 -0.363
H -2.025 1.198 0.637
H -1.104 -1.127 0.938
H -3.991 0.716 -0.781
H 3.696 -1.477 0.617
H -0.860 -1.255 -0.802
C -1.956 1.140 -1.570
O 0.659 0.901 1.280
H -2.157 2.197 -1.655
O 3.216 0.004 1.890
C 1.577 -1.138 0.474
C 0.577 -0.033 0.195
H 3.259 0.031 -0.184
C -1.853 0.530 -0.198
H -1.311 0.737 -2.338
H -3.142 -0.737 -1.474
C -3.055 0.253 -1.051
C -0.841 -0.560 0.042
H 0.134 1.671 1.053

Structure: OCC[C@H](O)CC1CC1

26
C9H13N3O
C -0.340 1.759 -0.583
H -1.115 -0.663 1.436
H 2.702 -1.574 0.592
N -1.002 1.921 0.698
H 0.374 3.307 1.326
H -1.061 1.932 -1.385
H 1.805 -3.908 -1.990
C -2.130 1.053 1.041
H -0.045 -2.460 -2.571
N 1.922 -3.465 -1.095
C 1.889 -1.275 -0.056
H -1.021 -0.214 -2.344
C 1.404 -2.174 -1.013
C 0.279 0.394 -0.753
H 2.865 -3.560 -0.756
H -2.560 0.712 0.101
H 0.421 2.537 -0.657
C -0.490 2.715 1.665
H -1.477 0.228 2.760
C 1.332 -0.013 0.066
H 1.716 0.663 0.821
O -0.927 2.787 2.800
C 0.350 -1.774 -1.833
C -0.201 -0.504 -1.699
H -2.861 1.666 1.563
N -1.828 -0.089 1.866

Structure: NCN(C=O)Cc1ccc(N)cc1

25
C11H14
C -1.450 -0.940 1.621
H -2.145 -1.316 -2.329
H -2.167 -2.142 -0.008
C -1.193 -0.805 -2.163
C -0.342 0.685 -0.324
C -0.734 0.194 1.989
H 0.540 2.994 0.642
H 2.699 2.755 1.874
C -1.057 -0.447 -0.710
H 0.089 1.322 -1.088
C 0.645 2.224 1.408
C -0.171 1.021 1.018
H -1.890 -1.570 2.381
H 1.704 -2.751 -2.445
H 2.246 1.119 2.359
H -0.616 0.443 3.036
H 2.538 1.480 0.661
H 1.070 -1.885 -0.939
C 0.952 -2.126 -1.986
C 2.122 1.877 1.587
C -1.610 -1.259 0.278
H -1.233 0.107 -2.764
C -0.084 -1.677 -2.692
H 0.253 2.642 2.336
H -0.166 -1.945 -3.739

Structure: C=CCc1cccc(CC)c1

27
C10H11N3O2S
H -0.817 -1.302 -2.205
C -0.120 0.207 -0.832
H 0.339 0.222 -5.120
C -1.556 0.305 1.209
H 1.535 3.014 -1.759
S -3.479 1.265 2.164
C 0.544 -1.013 1.245
C -0.621 -0.533 0.391
H 1.105 -0.154 1.631
C -0.300 -0.359 -2.088
C 1.019 -2.178 3.206
N -1.077 1.278 2.049
O -0.030 -0.324 -4.422
H 1.219 -1.618 0.629
N -2.035 1.903 2.654
C 0.182 0.288 -3.222
C 0.545 1.429 -0.711
H -1.187 -1.406 0.067
H 1.509 -1.313 3.660
H 1.775 -2.789 2.704
H 0.675 1.882 0.262
C 0.846 1.503 -3.108
N -2.866 0.163 1.153
O 0.014 -1.773 2.303
H 0.538 -2.768 3.980
C 1.022 2.067 -1.848
H 1.217 2.005 -3.992

Structure: COC[C@H](c1cccc(O)c1)c1nnsn1

21
C7H12O2
C -0.342 0.536 -0.437
C 1.301 0.516 1.310
H 1.574 1.589 -0.589
H 2.661 -1.114 -2.527
C -0.796 -0.240 0.796
H 2.570 0.659 -2.418
C -3.119 -1.076 1.090
H -0.802 1.525 -0.426
H 1.101 -0.293 -2.722
H -2.813 -2.082 0.833
C 2.055 -0.279 -2.188
H 1.723 1.401 1.780
C 1.167 0.644 -0.214
H -0.593 0.040 -1.372
H -2.546 0.923 1.403
O 1.884 -0.430 -0.796
H -4.164 -0.914 1.308
O -0.005 0.326 1.838
C -2.237 -0.080 1.133
H 1.935 -0.348 1.522
H -0.553 -1.302 0.676

Structure: C=C[C@H]1C[C@H](OC)CO1

25
C8H12N3OP
O 2.178 -0.126 -1.476
H 0.426 -0.455 -3.469
H 1.842 -0.230 -0.575
C -0.818 -0.392 -1.722
C 0.975 -0.156 2.294
C -0.628 0.334 1.003
H -0.257 -0.004 4.012
C -3.117 -0.107 -0.086
C 1.374 0.863 -2.086
H -2.944 -1.164 0.111
P -1.564 0.782 -0.499
H -3.566 0.351 0.793
N -0.138 0.056 3.017
H -1.667 -0.827 -2.254
N -1.174 0.370 2.214
N 0.702 0.014 1.009
H -0.311 -1.207 -1.204
H -3.806 -0.001 -0.924
C 2.221 -0.516 2.867
H -0.410 1.079 -3.243
C 0.122 0.279 -2.721
H 1.979 1.343 -2.855
C 3.274 -0.825 3.364
H 1.098 1.635 -1.359
H 4.208 -1.098 3.789

Structure: C#Cc1nc([P@](C)CCCO)n[nH]1